Bond dissociation enthalpies, calculated (isolated molecules, 298.15 K, some bonds left out, from a machine-learned potential, ±2 kJ/mol):

**C#CCC1CO1 (propargyloxirane)**

bond: radicals formed | bond dissociation enthalpy (kJ/mol)
- C-C: C#C[CH2] + [CH]1CO1 | 354
- C-H: C#C[CH]C1CO1 + [H] (hydrogen atom) | 367
- C-H: C#CC[C]1CO1 + [H] (hydrogen atom) | 435
- C-H: C#CCC1[CH]O1 + [H] (hydrogen atom) | 436
- C-C: [C]#C + [CH2]C1CO1 | 512
- C-H: [C]#CCC1CO1 + [H] (hydrogen atom) | 558

**NC(O)C(=O)NCC1CO1**

- C-N: [NH2] (amino radical) + O=C([CH]O)NCC1CO1 | 332
- C-H: N[C](O)C(=O)NCC1CO1 + [H] (hydrogen atom) | 358
- C-O: N[CH]C(=O)NCC1CO1 + [OH] (hydroxyl radical) | 360
- C-C: N[CH]O + O=[C]NCC1CO1 | 366
- C-C: [CH2]NC(=O)C(N)O + [CH]1CO1 | 376
- C-H: NC(O)C(=O)N[CH]C1CO1 + [H] (hydrogen atom) | 379
- C-N: [NH]C(=O)C(N)O + [CH2]C1CO1 | 410
- N-H: [NH]C(O)C(=O)NCC1CO1 + [H] (hydrogen atom) | 429
- C-H: NC(O)C(=O)NC[C]1CO1 + [H] (hydrogen atom) | 432
- C-N: NC(O)[C]=O + [NH]CC1CO1 | 435
- C-H: NC(O)C(=O)NCC1[CH]O1 + [H] (hydrogen atom) | 436
- O-H: NC([O])C(=O)NCC1CO1 + [H] (hydrogen atom) | 454
- N-H: NC(O)C(=O)[N]CC1CO1 + [H] (hydrogen atom) | 467

**CC(=O)C1CCCC(F)N1**

- C-C: C[C]=O (acetyl radical) + FC1CCC[CH]N1 | 326
- C-C: [CH3] (methyl radical) + O=[C]C1CCCC(F)N1 | 357
- C-H: [CH2]C(=O)C1CCCC(F)N1 + [H] (hydrogen atom) | 405
- N-H: CC(=O)C1CCCC(F)[N]1 + [H] (hydrogen atom) | 415
- C-H: CC(=O)C1C[CH]CC(F)N1 + [H] (hydrogen atom) | 416
- C-H: CC(=O)C1CCC[C](F)N1 + [H] (hydrogen atom) | 420
- C-H: CC(=O)C1CC[CH]C(F)N1 + [H] (hydrogen atom) | 421
- C-H: CC(=O)C1[CH]CCC(F)N1 + [H] (hydrogen atom) | 424
- C-F: CC(=O)C1CCC[CH]N1 + [F] (fluorine atom) | 480

**C=CCCC(C(=O)O)c1ccc(Cl)cc1**

- C-C: [CH2]CC=C + O=C(O)[CH]c1ccc(Cl)cc1 | 310
- C-C: [CH2]C=C (allyl radical) + [CH2]C(C(=O)O)c1ccc(Cl)cc1 | 321
- C-C: C=CCC[CH]c1ccc(Cl)cc1 + O=[C]O | 336
- C-H: C=CCC[C](C(=O)O)c1ccc(Cl)cc1 + [H] (hydrogen atom) | 359
- C-H: C=C[CH]CC(C(=O)O)c1ccc(Cl)cc1 + [H] (hydrogen atom) | 362
- C-C: C=CCC[CH]C(=O)O + Clc1cc[c]cc1 | 405
- C-Cl: C=CCCC(C(=O)O)c1cc[c]cc1 + [Cl] (chlorine atom) | 406
- C-H: C=CC[CH]C(C(=O)O)c1ccc(Cl)cc1 + [H] (hydrogen atom) | 418
- C-C: [CH]=C (vinyl radical) + [CH2]CC(C(=O)O)c1ccc(Cl)cc1 | 424
- C-H: C=[C]CCC(C(=O)O)c1ccc(Cl)cc1 + [H] (hydrogen atom) | 451
- C-O: C=CCCC([C]=O)c1ccc(Cl)cc1 + [OH] (hydroxyl radical) | 458
- O-H: C=CCCC(C([O])=O)c1ccc(Cl)cc1 + [H] (hydrogen atom) | 460
- C-H: [CH]=CCCC(C(=O)O)c1ccc(Cl)cc1 + [H] (hydrogen atom) | 467
- C-H: C=CCCC(C(=O)O)c1[c]cc(Cl)cc1 + [H] (hydrogen atom) | 474
- C-H: C=CCCC(C(=O)O)c1c[c]c(Cl)cc1 + [H] (hydrogen atom) | 479

**CC(C)c1cc(CO)[nH]n1**

- C-C: [CH3] (methyl radical) + C[CH]c1cc(CO)[nH]n1 | 330
- C-O: [CH2]c1cc(C(C)C)n[nH]1 + [OH] (hydroxyl radical) | 340
- C-H: CC(C)c1cc([CH]O)[nH]n1 + [H] (hydrogen atom) | 355
- C-H: C[C](C)c1cc(CO)[nH]n1 + [H] (hydrogen atom) | 365
- C-H: [CH2]C(C)c1cc(CO)[nH]n1 + [H] (hydrogen atom) | 426
- N-H: CC(C)C1=N[N]C(CO)=C1 + [H] (hydrogen atom) | 434
- O-H: CC(C)c1cc(C[O])[nH]n1 + [H] (hydrogen atom) | 441
- C-C: CC(C)c1c[c][nH]n1 + [CH2]O | 446
- C-C: C[CH]C (isopropyl radical) + OCc1c[c]n[nH]1 | 447
- C-H: CC(C)c1[c]c(CO)[nH]n1 + [H] (hydrogen atom) | 502

**FC(F)(F)c1cnccc1Cl**

- C-Cl: FC(F)(F)c1[c]ccnc1 + [Cl] (chlorine atom) | 396
- C-H: FC(F)(F)c1cn[c]cc1Cl + [H] (hydrogen atom) | 452
- C-H: FC(F)(F)c1[c]nccc1Cl + [H] (hydrogen atom) | 454
- C-C: F[C](F)F + Clc1[c]cncc1 | 454
- C-H: FC(F)(F)c1cnc[c]c1Cl + [H] (hydrogen atom) | 483
- C-F: [F] (fluorine atom) + F[C](F)c1cnccc1Cl | 499

**CC(=O)NCC=Cc1cccc(C=O)c1**

- C-H: CC(=O)N[CH]C=Cc1cccc(C=O)c1 + [H] (hydrogen atom) | 317
- C-N: CC([NH])=O + [CH2]C=Cc1cccc(C=O)c1 | 320
- C-C: [CH3] (methyl radical) + O=[C]NCC=Cc1cccc(C=O)c1 | 370
- C-H: CC(=O)NCC=Cc1cccc([C]=O)c1 + [H] (hydrogen atom) | 381
- C-C: [CH2]NC(C)=O + [CH]=Cc1cccc(C=O)c1 | 396
- C-N: C[C]=O (acetyl radical) + [NH]CC=Cc1cccc(C=O)c1 | 404
- C-H: [CH2]C(=O)NCC=Cc1cccc(C=O)c1 + [H] (hydrogen atom) | 412
- C-C: CC(=O)NCC=Cc1c[c]ccc1 + [CH]=O (formyl radical) | 415
- C-H: CC(=O)NCC=[C]c1cccc(C=O)c1 + [H] (hydrogen atom) | 437
- N-H: CC(=O)[N]CC=Cc1cccc(C=O)c1 + [H] (hydrogen atom) | 453
- C-H: CC(=O)NC[C]=Cc1cccc(C=O)c1 + [H] (hydrogen atom) | 457
- C-H: CC(=O)NCC=Cc1[c]ccc(C=O)c1 + [H] (hydrogen atom) | 470
- C-H: CC(=O)NCC=Cc1c[c]cc(C=O)c1 + [H] (hydrogen atom) | 473
- C-H: CC(=O)NCC=Cc1[c]c(C=O)ccc1 + [H] (hydrogen atom) | 475
- C-H: CC(=O)NCC=Cc1cc[c]c(C=O)c1 + [H] (hydrogen atom) | 476
- C-C: [CH]=CCNC(C)=O + O=Cc1c[c]ccc1 | 490

**CSC1CC1B(O)O**

- C-S: [CH3] (methyl radical) + OB(O)C1CC1[S] | 302
- C-S: C[S] + OB(O)C1[CH]C1 | 352
- C-H: [CH2]SC1CC1B(O)O + [H] (hydrogen atom) | 402
- C-H: CS[C]1CC1B(O)O + [H] (hydrogen atom) | 419
- C-H: CSC1C[C]1B(O)O + [H] (hydrogen atom) | 436
- C-H: CSC1[CH]C1B(O)O + [H] (hydrogen atom) | 470
- C-B: CSC1[CH]C1 + O[B]O | 486
- O-H: CSC1CC1B([O])O + [H] (hydrogen atom) | 486
- B-O: CSC1CC1[B]O + [OH] (hydroxyl radical) | 631